## Bonds broken and formed, calculated (gas phase, 298.15 K, bond dissociation enthalpies in kJ/mol, machine-learned potential, ±2 kJ/mol)

Clc1cnc(Cl)[nH]1 + OO (hydrogen peroxide) → O (water) + Oc1nc(Cl)[nH]c1Cl
Broken: H-C in Clc1cnc(Cl)[nH]1 499, O-O in OO (hydrogen peroxide) 210
Formed: H-O in O (water) 496, C-O in Oc1nc(Cl)[nH]c1Cl 492
ΔH = 709 - 988 = -279 kJ/mol

Clc1cnn[nH]1 + CCl (chloromethane) → C (methane) + Clc1nn[nH]c1Cl
Broken: H-C in Clc1cnn[nH]1 506, C-Cl in CCl (chloromethane) 350
Formed: H-C in C (methane) 438, C-Cl in Clc1nn[nH]c1Cl 422
ΔH = 856 - 860 = -4 kJ/mol

Clc1cnncn1 + ClCl (chlorine) → Cl (hydrogen chloride) + Clc1ncnnc1Cl
Broken: H-C in Clc1cnncn1 461, Cl-Cl in ClCl (chlorine) 242
Formed: H-Cl in Cl (hydrogen chloride) 431, C-Cl in Clc1ncnnc1Cl 383
ΔH = 703 - 814 = -111 kJ/mol